## Conformers of NC[C@@H](Cl)CC=O (computed, isolated molecules, atoms numbered as in the SMILES, hydrogens last, ±0.1 kcal/mol)

{"conformer": "1", "shape": "H8-N1-C2-C3 72°; N1-C2-C3-Cl4 -66°; C2-C3-C5-C6 71°; C3-C5-C6-O7 4°", "energy_above_the_lowest_kcal_per_mol": 0.00}
{"conformer": "2", "shape": "H8-N1-C2-C3 62°; N1-C2-C3-Cl4 62°; C2-C3-C5-C6 73°; C3-C5-C6-O7 5°", "energy_above_the_lowest_kcal_per_mol": 0.73}
{"conformer": "3", "shape": "H8-N1-C2-C3 54°; N1-C2-C3-Cl4 -61°; C2-C3-C5-C6 71°; C3-C5-C6-O7 4°", "energy_above_the_lowest_kcal_per_mol": 1.38}
{"conformer": "4", "shape": "H8-N1-C2-C3 86°; N1-C2-C3-Cl4 -177°; C2-C3-C5-C6 -55°; C3-C5-C6-O7 89°", "energy_above_the_lowest_kcal_per_mol": 1.40}
{"conformer": "5", "shape": "H8-N1-C2-C3 -59°; N1-C2-C3-Cl4 60°; C2-C3-C5-C6 178°; C3-C5-C6-O7 143°", "energy_above_the_lowest_kcal_per_mol": 1.88}